# Computed enthalpies of homolysis of CN(C)C(C#N)CBr (gas phase, 298.15 K, some bonds left out, ±1.9 kJ/mol)

| bond | radicals formed | enthalpy of homolysis (kJ/mol) |
| --- | --- | --- |
| C-H | CN(C)C(C#N)[CH]Br + [H] | 414 |
| C-H | [CH2]N(C)C(C#N)CBr + [H] | 395 |
| C-N | [CH3] + C[N]C(C#N)CBr | 337 |
| C-H | CN(C)[C](C#N)CBr + [H] | 331 |
| C-N | C[N]C + N#C[CH]CBr | 295 |
| C-C | CN(C)[CH]C#N + [CH2]Br | 293 |
| C-Br | [CH2]C(C#N)N(C)C + [Br] | 290 |